Calculated enthalpies of isomers of C4H9FO3 (gas phase, 298.15 K, machine-learned potential, ±0.18 kcal/mol)

| isomer | ΔH relative to the lowest isomer listed (kcal/mol) |
| --- | --- |
| OC[C@@H](O)[C@H](O)CF | 0.0 |
| OC[C@@H](O)[C@@H](O)CF | 1.0 |